**Computed reaction thermochemistry (gas phase, 298.15 K, ±0.7 kcal/mol)**

reaction: type | reaction enthalpy (kcal/mol) | ΔG (kcal/mol) | log10 K
CCCCCCCNC(C)=O + ClCl (chlorine) → CCC(Cl)CCCCNC(C)=O + Cl (hydrogen chloride): chlorination of a saturated carbon | -33.7 | -31.6 | 23.2
CCCCCCCNC(C)=O + C (methane) → CC (ethane) + CCCCCCNC(C)=O: exchange of groups with methane | 2.3 | 2.1 | -1.6
CCCCCCCNC(C)=O + O (water) → CC(=O)O (acetic acid) + CCCCCCCN: hydrolysis of the C(=O)-N bond | 6.2 | 4.8 | -3.5
CCCCCCCNC(C)=O + ClCl (chlorine) → CCCCCC(Cl)CNC(C)=O + Cl (hydrogen chloride): chlorination of a saturated carbon | -32.5 | -31.0 | 22.7
CCCCCCCOC(C)=O + ClCl (chlorine) → CC(=O)OCCCCCC(C)Cl + Cl (hydrogen chloride): chlorination of a saturated carbon | -32.3 | -30.9 | 22.6
CCCCCCCOC(C)=O + C (methane) → CC (ethane) + CCCCCCCOC=O: exchange of groups with methane | 9.6 | 9.2 | -6.8
CCCCCCCOC(C)=O + O (water) → CC(=O)O (acetic acid) + CCCCCCCO: hydrolysis of the C(=O)-O bond | 4.2 | 2.2 | -1.6
CCCCCCCOC(C)=O + ClCl (chlorine) → CCCC(Cl)CCCOC(C)=O + Cl (hydrogen chloride): chlorination of a saturated carbon | -32.6 | -31.9 | 23.4